One bond to hydrogen stretched or pressed, computed positions (Å) and forces (eV/Å, ±0.009). Atoms in the order of the SMILES, hydrogens last

| molecule | bond | relaxed length (Å) | length (Å) | force on H, away from its neighbour (eV/Å) | energy above the relaxed shape (eV) |
| --- | --- | --- | --- | --- | --- |
| COC(=O)n1cccc1 | C1–H11 | 1.087 | 0.956 | 6.442 | 0.367 |
| CC(C)(C)/C=C\c1ccc([N+](=O)[O-])cc1 | C3–H19 | 1.087 | 1.000 | 3.772 | 0.151 |
| CO[C@@H]1C(=O)N[C@@H]1C=O | C1–H10 | 1.084 | 1.409 | -4.635 | 1.016 |
| COC(=O)[C@@H]1CC[C@@H](CCO)C1=O | C7–H21 | 1.088 | 1.415 | -4.461 | 0.989 |
| Cc1ccc([C@@H]2C=C(O)C2)cc1 | O9–H20 | 0.961 | 1.152 | -5.171 | 0.620 |
| COc1ccc(CC(=O)C[C@@H](O)[C@H]2CO2)cc1 | C5–H22 | 1.081 | 1.190 | -2.772 | 0.166 |

## COC(=O)n1cccc1

C1: at (-0.618, -2.471, -1.624); force (5.703, 1.243, -2.021)
O2: at (-0.001, -1.523, -0.743); force (0.079, 0.086, 0.052)
C3: at (-0.660, -0.365, -0.657); force (0.013, -0.031, 0.025)
O4: at (-1.672, -0.093, -1.245); force (-0.017, 0.000, -0.020)
N5: at (-0.017, 0.502, 0.217); force (0.034, -0.022, 0.018)
C6: at (-0.485, 1.773, 0.504); force (-0.008, 0.014, -0.009)
C7: at (0.373, 2.340, 1.396); force (0.016, -0.017, 0.012)
C8: at (1.406, 1.386, 1.672); force (-0.011, 0.021, 0.003)
C9: at (1.145, 0.268, 0.940); force (-0.030, 0.011, -0.029)
H10: at (0.013, -3.351, -1.583); force (0.072, 0.033, -0.052)
H11: at (-1.503, -2.673, -1.324); force (-5.958, -1.337, 2.053)
H12: at (-0.660, -2.073, -2.634); force (0.103, 0.004, -0.031)
H13: at (-1.383, 2.130, 0.034); force (0.001, -0.003, -0.001)
H14: at (0.280, 3.327, 1.814); force (0.001, 0.006, -0.002)
H15: at (2.242, 1.517, 2.337); force (0.001, 0.000, 0.001)
H16: at (1.661, -0.668, 0.853); force (0.004, -0.007, -0.001)

## CC(C)(C)/C=C\c1ccc([N+](=O)[O-])cc1

C1: at (-1.681, -2.356, -0.537); force (0.037, -0.008, -0.002)
C2: at (-1.611, -0.936, -1.107); force (-0.071, 0.027, -0.074)
C3: at (-0.203, -0.657, -1.629); force (-2.468, 0.659, -2.459)
C4: at (-2.588, -0.833, -2.285); force (-0.008, -0.003, 0.016)
C5: at (-2.089, 0.034, -0.050); force (-0.008, -0.021, -0.021)
C6: at (-1.421, 0.823, 0.799); force (0.013, 0.024, 0.034)
C7: at (0.041, 0.934, 1.003); force (0.016, 0.009, -0.016)
C8: at (0.762, -0.102, 1.600); force (-0.043, -0.021, -0.017)
C9: at (2.126, 0.013, 1.826); force (0.042, -0.005, 0.008)
C10: at (2.761, 1.185, 1.450); force (-0.013, 0.032, -0.008)
N11: at (4.203, 1.318, 1.683); force (-0.010, -0.003, -0.001)
O12: at (4.741, 2.359, 1.336); force (-0.004, 0.010, -0.006)
O13: at (4.780, 0.379, 2.212); force (0.014, -0.022, 0.008)
C14: at (2.077, 2.243, 0.869); force (0.009, -0.029, 0.014)
C15: at (0.713, 2.110, 0.657); force (-0.024, 0.012, -0.028)
H16: at (-1.443, -3.085, -1.314); force (-0.001, -0.002, 0.000)
H17: at (-2.678, -2.578, -0.156); force (-0.011, -0.003, 0.005)
H18: at (-0.969, -2.483, 0.279); force (-0.011, -0.001, 0.003)
H19: at (0.501, -0.830, -0.940); force (2.632, -0.647, 2.623)
H20: at (-0.107, 0.377, -1.962); force (-0.053, -0.022, -0.046)
H21: at (-0.003, -1.308, -2.481); force (-0.045, 0.018, -0.041)
H22: at (-2.565, 0.166, -2.722); force (0.002, -0.010, 0.008)
H23: at (-3.609, -1.042, -1.965); force (-0.002, -0.004, -0.009)
H24: at (-2.320, -1.551, -3.060); force (-0.004, 0.011, 0.010)
H25: at (-3.172, 0.094, 0.017); force (-0.007, -0.002, -0.001)
H26: at (-2.015, 1.466, 1.440); force (0.001, -0.002, -0.008)
H27: at (0.244, -1.005, 1.891); force (0.006, -0.002, 0.000)
H28: at (2.695, -0.780, 2.285); force (-0.003, 0.006, -0.002)
H29: at (2.612, 3.138, 0.594); force (0.001, 0.006, 0.001)
H30: at (0.161, 2.922, 0.204); force (0.011, -0.007, 0.010)

## CO[C@@H]1C(=O)N[C@@H]1C=O

C1: at (-1.719, -1.315, 0.921); force (-1.836, -2.693, -1.852)
O2: at (-0.591, -1.068, 0.089); force (-0.352, -0.260, -0.033)
C3: at (0.231, -0.075, 0.613); force (0.021, 0.067, 0.097)
C4: at (-0.276, 1.385, 0.463); force (0.005, 0.018, -0.024)
O5: at (-1.251, 1.993, 0.805); force (-0.010, -0.011, 0.010)
N6: at (0.835, 1.722, -0.272); force (0.022, -0.020, -0.010)
C7: at (1.342, 0.360, -0.379); force (-0.035, 0.002, -0.020)
C8: at (1.209, -0.259, -1.749); force (-0.004, 0.015, -0.010)
O9: at (0.918, 0.382, -2.728); force (0.006, -0.005, 0.026)
H10: at (-2.472, -2.325, 0.289); force (2.454, 3.323, 2.103)
H11: at (-2.322, -0.414, 1.034); force (-0.168, -0.182, -0.181)
H12: at (-1.395, -1.661, 1.905); force (-0.110, -0.240, -0.124)
H13: at (0.584, -0.320, 1.619); force (0.005, 0.003, 0.000)
H14: at (0.947, 2.475, -0.934); force (-0.006, -0.008, 0.017)
H15: at (2.362, 0.223, -0.018); force (0.006, 0.000, 0.007)
H16: at (1.422, -1.337, -1.804); force (0.004, -0.011, -0.006)

## COC(=O)[C@@H]1CC[C@@H](CCO)C1=O

C1: at (-1.853, -3.826, 1.062); force (-0.026, -0.013, -0.032)
O2: at (-1.215, -2.557, 1.245); force (0.014, 0.045, -0.002)
C3: at (-1.596, -1.616, 0.375); force (-0.057, -0.055, -0.014)
O4: at (-2.447, -1.779, -0.464); force (0.029, 0.017, 0.021)
C5: at (-0.805, -0.350, 0.547); force (0.083, 0.040, -0.019)
C6: at (-1.570, 0.939, 0.256); force (-0.153, 0.223, -0.134)
C7: at (-0.479, 1.919, -0.193); force (-1.407, 2.765, -1.792)
C8: at (0.421, 1.067, -1.086); force (-0.071, 0.213, -0.194)
C9: at (1.848, 1.532, -1.344); force (0.032, 0.019, 0.014)
C10: at (2.596, 1.905, -0.074); force (-0.020, 0.022, -0.001)
O11: at (2.454, 0.930, 0.950); force (-0.011, 0.006, 0.001)
C12: at (0.364, -0.315, -0.449); force (-0.051, 0.040, 0.068)
O13: at (1.100, -1.237, -0.694); force (0.010, -0.009, -0.021)
H14: at (-1.450, -4.468, 1.837); force (0.004, -0.005, 0.010)
H15: at (-2.931, -3.727, 1.163); force (0.014, 0.003, 0.006)
H16: at (-1.621, -4.220, 0.076); force (-0.003, 0.001, 0.007)
H17: at (-0.350, -0.333, 1.538); force (0.007, -0.010, 0.013)
H18: at (-2.130, 1.294, 1.118); force (0.008, 0.012, -0.004)
H19: at (-2.274, 0.752, -0.555); force (0.007, -0.014, 0.018)
H20: at (0.078, 2.269, 0.676); force (-0.102, 0.266, -0.126)
H21: at (-1.006, 3.048, -0.864); force (1.691, -3.526, 2.147)
H22: at (-0.083, 0.933, -2.051); force (0.017, -0.014, 0.033)
H23: at (2.375, 0.723, -1.856); force (-0.010, -0.004, 0.003)
H24: at (1.852, 2.392, -2.016); force (-0.018, -0.002, 0.004)
H25: at (2.201, 2.827, 0.350); force (0.002, -0.008, -0.005)
H26: at (3.650, 2.077, -0.304); force (0.000, -0.003, -0.004)
H27: at (2.750, 0.085, 0.602); force (0.005, -0.011, 0.002)

## Cc1ccc([C@@H]2C=C(O)C2)cc1

C1: at (0.633, 3.545, -1.799); force (-0.008, -0.005, 0.001)
C2: at (0.233, 2.272, -1.108); force (-0.001, -0.006, 0.013)
C3: at (-1.104, 1.937, -0.922); force (0.013, 0.033, -0.017)
C4: at (-1.464, 0.759, -0.273); force (-0.047, -0.020, 0.007)
C5: at (-0.498, -0.118, 0.209); force (0.010, -0.022, 0.005)
C6: at (-0.892, -1.401, 0.882); force (0.025, -0.008, -0.005)
C7: at (-0.057, -1.872, 2.064); force (-0.039, 0.029, -0.040)
C8: at (0.301, -3.002, 1.438); force (0.154, 0.012, 0.363)
O9: at (1.036, -4.096, 1.719); force (1.767, 0.217, 4.574)
C10: at (-0.436, -2.728, 0.164); force (-0.032, 0.003, -0.054)
C11: at (0.845, 0.218, 0.027); force (0.025, -0.001, -0.004)
C12: at (1.203, 1.391, -0.622); force (-0.012, 0.001, -0.008)
H13: at (1.291, 3.342, -2.643); force (0.004, 0.003, -0.003)
H14: at (-0.240, 4.078, -2.170); force (0.003, 0.004, -0.002)
H15: at (1.168, 4.208, -1.118); force (-0.001, 0.000, -0.001)
H16: at (-1.875, 2.604, -1.287); force (0.003, -0.007, 0.004)
H17: at (-2.512, 0.520, -0.139); force (0.016, 0.007, -0.004)
H18: at (-1.965, -1.399, 1.075); force (-0.014, 0.003, -0.003)
H19: at (0.146, -1.438, 3.031); force (0.004, -0.014, 0.001)
H20: at (1.434, -4.011, 2.797); force (-1.863, -0.227, -4.821)
H21: at (0.189, -2.558, -0.711); force (0.009, 0.002, -0.009)
H22: at (-1.239, -3.423, -0.080); force (-0.006, -0.008, -0.001)
H23: at (1.614, -0.447, 0.401); force (-0.014, 0.007, -0.001)
H24: at (2.251, 1.631, -0.755); force (0.005, -0.002, 0.003)

## COc1ccc(CC(=O)C[C@@H](O)[C@H]2CO2)cc1

C1: at (-2.757, -0.375, -3.331); force (0.007, 0.015, -0.033)
O2: at (-1.518, -1.044, -3.187); force (0.007, -0.005, 0.014)
C3: at (-0.572, -0.421, -2.437); force (0.017, 0.039, 0.020)
C4: at (0.617, -1.131, -2.244); force (0.070, -0.093, -0.001)
C5: at (1.631, -0.590, -1.476); force (2.126, -1.332, 0.385)
C6: at (1.492, 0.673, -0.887); force (0.111, -0.050, 0.013)
C7: at (2.554, 1.178, 0.057); force (0.000, 0.025, 0.027)
C8: at (2.348, 0.457, 1.377); force (-0.016, 0.013, -0.013)
O9: at (3.028, -0.495, 1.690); force (0.018, -0.019, 0.013)
C10: at (1.212, 0.932, 2.262); force (-0.015, 0.009, -0.025)
C11: at (0.351, -0.218, 2.787); force (0.007, -0.021, -0.001)
O12: at (-0.487, 0.226, 3.831); force (-0.014, 0.010, -0.014)
C13: at (-0.474, -0.814, 1.668); force (-0.021, -0.003, 0.016)
C14: at (-1.750, -1.467, 1.935); force (0.028, 0.035, 0.007)
O15: at (-1.707, -0.117, 1.432); force (-0.006, -0.015, 0.004)
C16: at (0.314, 1.373, -1.104); force (-0.029, -0.044, -0.039)
C17: at (-0.721, 0.841, -1.873); force (0.019, 0.002, 0.011)
H18: at (-3.388, -1.037, -3.913); force (0.000, -0.004, -0.005)
H19: at (-2.636, 0.571, -3.861); force (-0.001, -0.017, 0.010)
H20: at (-3.218, -0.190, -2.359); force (-0.008, 0.002, 0.016)
H21: at (0.715, -2.108, -2.696); force (-0.003, 0.014, -0.004)
H22: at (2.628, -1.213, -1.293); force (-2.324, 1.452, -0.415)
H23: at (2.457, 2.255, 0.198); force (-0.004, -0.015, -0.001)
H24: at (3.552, 0.945, -0.307); force (0.001, -0.003, -0.006)
H25: at (0.584, 1.655, 1.739); force (0.001, -0.001, -0.001)
H26: at (1.659, 1.435, 3.121); force (0.012, 0.006, 0.017)
H27: at (1.006, -0.984, 3.201); force (-0.005, 0.008, -0.004)
H28: at (-1.227, 0.674, 3.402); force (0.014, -0.007, 0.020)
H29: at (0.060, -1.080, 0.763); force (0.012, 0.002, -0.003)
H30: at (-2.128, -2.193, 1.229); force (-0.010, -0.013, -0.015)
H31: at (-2.090, -1.555, 2.957); force (-0.001, -0.003, 0.000)
H32: at (0.183, 2.352, -0.661); force (0.004, 0.009, 0.010)
H33: at (-1.628, 1.410, -2.004); force (0.000, 0.002, 0.000)